**Computed heats of reaction (gas phase, 298.15 K, ±0.9 kcal/mol)**

reaction: type | ΔH (kcal/mol) | ΔG (kcal/mol)
N#CCC(=O)c1cccc(Cc2ccccc2)c1 + methanol, CO = COC(O)(CC#N)c1cccc(Cc2ccccc2)c1: addition of methanol to the carbonyl group | -9.9 | 3.2
N#CCC(=O)c1cccc(Cc2ccccc2)c1 + hydrogen cyanide, C#N = N#CCC(O)(C#N)c1cccc(Cc2ccccc2)c1: addition of hydrogen cyanide to the carbonyl group | -8.5 | 3.0
N#CCC(=O)c1cccc(Cl)c1 + hydrogen, [H][H] = N#CCC(O)c1cccc(Cl)c1: hydrogenation of the C=O bond | -16.3 | -7.7
N#CCC(=O)c1cccc(Cl)c1 + water, O = N#CCC(O)(O)c1cccc(Cl)c1: hydration of the carbonyl group | -6.7 | 5.0